Effects of one substituent, calculated (gas phase, 298.15 K, ±0.7 kcal/mol):

**Bond dissociation enthalpy**

substituent: molecule | product | bond dissociation enthalpy (kcal/mol)
- amino: NCNS(=O)(=O)c1cccc(-c2ccccc2)c1 | [NH]CN + O=[S](=O)c1cccc(-c2ccccc2)c1 | 73.2
- hydroxy: O=S(=O)(NCO)c1cccc(-c2ccccc2)c1 | O=[S](=O)c1cccc(-c2ccccc2)c1 + [NH]CO | 75.8
- methyl: CCNS(=O)(=O)c1cccc(-c2ccccc2)c1 | CC[NH] + O=[S](=O)c1cccc(-c2ccccc2)c1 | 74.5
- fluoro: O=S(=O)(NCF)c1cccc(-c2ccccc2)c1 | O=[S](=O)c1cccc(-c2ccccc2)c1 + [NH]CF | 74.1
- H: CNS(=O)(=O)c1cccc(-c2ccccc2)c1 | C[NH] + O=[S](=O)c1cccc(-c2ccccc2)c1 | 74.4
- mercapto: O=S(=O)(NCS)c1cccc(-c2ccccc2)c1 | O=[S](=O)c1cccc(-c2ccccc2)c1 + [NH]CS | 72.8
- bromo: O=S(=O)(NCBr)c1cccc(-c2ccccc2)c1 | O=[S](=O)c1cccc(-c2ccccc2)c1 + [NH]CBr | 74.5
- chloro: O=S(=O)(NCCl)c1cccc(-c2ccccc2)c1 | O=[S](=O)c1cccc(-c2ccccc2)c1 + [NH]CCl | 74.4

- carbamoyl: CC(C)(C)COC(=O)C(O)C(N)=O | [CH2]C(C)(C)C + NC(=O)C(O)C([O])=O | 93.7
- methyl: CC(O)C(=O)OCC(C)(C)C | CC(O)C([O])=O + [CH2]C(C)(C)C | 93.4
- acetyl: CC(=O)C(O)C(=O)OCC(C)(C)C | CC(=O)C(O)C([O])=O + [CH2]C(C)(C)C | 92.4
- trifluoromethyl: CC(C)(C)COC(=O)C(O)C(F)(F)F | [CH2]C(C)(C)C + [O]C(=O)C(O)C(F)(F)F | 96.0
- ethyl: CCC(O)C(=O)OCC(C)(C)C | CCC(O)C([O])=O + [CH2]C(C)(C)C | 93.7
- acetoxy: CC(=O)OC(O)C(=O)OCC(C)(C)C | CC(=O)OC(O)C([O])=O + [CH2]C(C)(C)C | 93.1
- methylthio: CSC(O)C(=O)OCC(C)(C)C | CSC(O)C([O])=O + [CH2]C(C)(C)C | 88.1
- acetamido: CC(=O)NC(O)C(=O)OCC(C)(C)C | CC(=O)NC(O)C([O])=O + [CH2]C(C)(C)C | 92.2
- nitro: CC(C)(C)COC(=O)C(O)[N+](=O)[O-] | [CH2]C(C)(C)C + [O]C(=O)C(O)[N+](=O)[O-] | 97.3
- methylsulfonyl: CC(C)(C)COC(=O)C(O)S(C)(=O)=O | [CH2]C(C)(C)C + CS(=O)(=O)C(O)C([O])=O | 97.4
- formyl: CC(C)(C)COC(=O)C(O)C=O | [CH2]C(C)(C)C + [O]C(=O)C(O)C=O | 93.5
- isopropyl: CC(C)C(O)C(=O)OCC(C)(C)C | CC(C)C(O)C([O])=O + [CH2]C(C)(C)C | 93.8
- hydroxymethyl: CC(C)(C)COC(=O)C(O)CO | [CH2]C(C)(C)C + [O]C(=O)C(O)CO | 95.1
- vinyl: C=CC(O)C(=O)OCC(C)(C)C | C=CC(O)C([O])=O + [CH2]C(C)(C)C | 94.4
- benzyl: CC(C)(C)COC(=O)C(O)Cc1ccccc1 | [CH2]C(C)(C)C + [O]C(=O)C(O)Cc1ccccc1 | 93.2
- aminomethyl: CC(C)(C)COC(=O)C(O)CN | [CH2]C(C)(C)C + NCC(O)C([O])=O | 91.9
- H: CC(C)(C)COC(=O)CO | [CH2]C(C)(C)C + [O]C(=O)CO | 94.1
- carboxy: CC(C)(C)COC(=O)C(O)C(=O)O | [CH2]C(C)(C)C + [O]C(=O)C(O)C(=O)O | 95.2
- cyano: CC(C)(C)COC(=O)C(O)C#N | [CH2]C(C)(C)C + N#CC(O)C([O])=O | 97.3
- methoxycarbonyl: COC(=O)C(O)C(=O)OCC(C)(C)C | COC(=O)C(O)C([O])=O + [CH2]C(C)(C)C | 92.8

**Hydrolysis of the C(=O)-N bond with O**

substituent: molecule | product | reaction enthalpy (kcal/mol)
- hydroxy: CC(O)NC(=O)c1ccccc1 | CC(N)O + O=C(O)c1ccccc1 | 6.0
- dimethylamino: CC(NC(=O)c1ccccc1)N(C)C | CC(N)N(C)C + O=C(O)c1ccccc1 | 5.5
- ethyl: CCC(C)NC(=O)c1ccccc1 | CCC(C)N + O=C(O)c1ccccc1 | 5.5
- acetoxy: CC(=O)OC(C)NC(=O)c1ccccc1 | CC(=O)OC(C)N + O=C(O)c1ccccc1 | 2.3
- methoxycarbonyl: COC(=O)C(C)NC(=O)c1ccccc1 | COC(=O)C(C)N + O=C(O)c1ccccc1 | 5.7
- isopropyl: CC(C)C(C)NC(=O)c1ccccc1 | CC(C)C(C)N + O=C(O)c1ccccc1 | 5.9
- bromo: CC(Br)NC(=O)c1ccccc1 | CC(N)Br + O=C(O)c1ccccc1 | 0.6
- methylsulfonyl: CC(NC(=O)c1ccccc1)S(C)(=O)=O | CC(N)S(C)(=O)=O + O=C(O)c1ccccc1 | 4.7
- aminomethyl: CC(CN)NC(=O)c1ccccc1 | CC(N)CN + O=C(O)c1ccccc1 | 6.2
- benzyl: CC(Cc1ccccc1)NC(=O)c1ccccc1 | CC(N)Cc1ccccc1 + O=C(O)c1ccccc1 | 5.7
- trifluoromethyl: CC(NC(=O)c1ccccc1)C(F)(F)F | CC(N)C(F)(F)F + O=C(O)c1ccccc1 | 2.6
- hydroxymethyl: CC(CO)NC(=O)c1ccccc1 | CC(N)CO + O=C(O)c1ccccc1 | 4.5
- nitro: CC(NC(=O)c1ccccc1)[N+](=O)[O-] | CC(N)[N+](=O)[O-] + O=C(O)c1ccccc1 | 1.3
- H: CCNC(=O)c1ccccc1 | CCN + O=C(O)c1ccccc1 | 5.7
- tert-butyl: CC(NC(=O)c1ccccc1)C(C)(C)C | CC(N)C(C)(C)C + O=C(O)c1ccccc1 | 6.0
- methyl: CC(C)NC(=O)c1ccccc1 | CC(C)N + O=C(O)c1ccccc1 | 5.2
- phenyl: CC(NC(=O)c1ccccc1)c1ccccc1 | CC(N)c1ccccc1 + O=C(O)c1ccccc1 | 4.5
- methylthio: CSC(C)NC(=O)c1ccccc1 | CSC(C)N + O=C(O)c1ccccc1 | 4.8
- fluoro: CC(F)NC(=O)c1ccccc1 | CC(N)F + O=C(O)c1ccccc1 | 0.1
- mercapto: CC(S)NC(=O)c1ccccc1 | CC(N)S + O=C(O)c1ccccc1 | 4.8
- cyclopropyl: CC(NC(=O)c1ccccc1)C1CC1 | CC(N)C1CC1 + O=C(O)c1ccccc1 | 5.2
- acetyl: CC(=O)C(C)NC(=O)c1ccccc1 | CC(=O)C(C)N + O=C(O)c1ccccc1 | 7.1
- formyl: CC(C=O)NC(=O)c1ccccc1 | CC(N)C=O + O=C(O)c1ccccc1 | 6.3
- carboxy: CC(NC(=O)c1ccccc1)C(=O)O | CC(N)C(=O)O + O=C(O)c1ccccc1 | 5.5
- chloro: CC(Cl)NC(=O)c1ccccc1 | CC(N)Cl + O=C(O)c1ccccc1 | 0.6
- vinyl: C=CC(C)NC(=O)c1ccccc1 | C=CC(C)N + O=C(O)c1ccccc1 | 4.7
- cyano: CC(C#N)NC(=O)c1ccccc1 | CC(N)C#N + O=C(O)c1ccccc1 | 2.9
- ethynyl: C#CC(C)NC(=O)c1ccccc1 | C#CC(C)N + O=C(O)c1ccccc1 | 4.2
- amino: CC(N)NC(=O)c1ccccc1 | CC(N)N + O=C(O)c1ccccc1 | 6.1
- methoxy: COC(C)NC(=O)c1ccccc1 | COC(C)N + O=C(O)c1ccccc1 | 4.6